Calculated conformers of O=C(O)[C@@H]1C[C@H]1[C@H]1CO1 (isolated molecules, atoms numbered as in the SMILES, hydrogens last, ±0.4 kJ/mol)

| conformer | shape | relative energy (kJ/mol) |
| --- | --- | --- |
| 1 | O1-C2-O3-H10 0°; O1-C2-C4-C5 32°; C5-C6-C7-C8 -47° | 0.0 |
| 2 | O1-C2-O3-H10 0°; O1-C2-C4-C5 -147°; C5-C6-C7-C8 -48° | 4.8 |
| 3 | O1-C2-O3-H10 0°; O1-C2-C4-C5 30°; C5-C6-C7-C8 -171° | 5.8 |
| 4 | O1-C2-O3-H10 1°; O1-C2-C4-C5 33°; C5-C6-C7-C8 57° | 8.5 |
| 5 | O1-C2-O3-H10 0°; O1-C2-C4-C5 -148°; C5-C6-C7-C8 -170° | 9.5 |